## Geometry (calculated, isolated molecules, Å, at the energy minimum)

### COC(=O)[C@H](N[C@H](Cc1nnno1)C(=O)O)C(=O)Nc1nc[nH]n1, C10H12N8O6

Rotational constants (GHz): 0.477, 0.136, 0.121

36
C10H12N8O6
O -1.4650 -2.0945 -2.9701
N 3.3937 1.8451 2.7500
H -0.7104 0.2191 -1.7823
O -5.0648 -0.6653 -0.9602
N 2.7714 3.6518 1.7026
H 0.1346 0.3436 1.6828
H -2.9486 0.9332 -1.2490
N 0.8576 2.7609 0.6437
H 4.5109 3.6468 2.9447
H 2.9633 -2.8431 0.8041
H 3.8813 1.1785 3.3192
O 1.7076 -1.2718 0.7120
C -0.9645 -1.8510 -1.7448
N -4.7917 -2.5423 0.0531
C -2.7912 -0.0869 -1.5924
H 2.3730 -2.4687 -0.8375
C 3.6692 3.1327 2.5159
O 1.8128 0.1362 -1.0397
C 0.0572 0.4015 0.5987
N -1.1309 -0.3305 0.1920
H -1.1246 -1.2440 0.6280
N -3.5461 -2.1080 -0.3443
O -0.2547 -2.6244 -1.1606
C -1.3560 -0.4722 -1.2388
O -0.9672 2.2558 -0.5384
C -0.0725 1.8637 0.1812
C -3.7793 -0.9814 -0.9448
C 2.7385 -2.0529 0.0974
H -1.1495 -2.9709 -3.2243
H -2.9511 -0.1179 -2.6700
C 1.3148 -0.2197 0.0012
H 0.7399 3.6959 0.2863
H 3.6145 -1.4372 -0.0900
N 2.2722 1.4713 2.0814
C 1.9492 2.5947 1.4701
N -5.6936 -1.7483 -0.2774

### CC(=O)NC[C@H](C=O)NC(C)=O, C7H12N2O3

Rotational constants (GHz): 1.228, 0.661, 0.487

24
C7H12N2O3
H 2.7351 2.6238 0.6429
H 1.7003 -1.5766 1.5532
H -3.0351 0.6678 -0.8050
O -1.8306 -2.2935 -1.5765
O -0.3218 1.6196 1.3210
C 0.2265 -1.4440 0.0135
C -1.9199 -1.1737 -1.0956
N -0.9247 -0.6403 -0.3426
C 0.9260 -0.8816 1.2409
H 1.2379 3.4117 0.0995
H 1.6526 3.4107 1.8069
H 0.6936 -1.6500 -2.1494
C 0.8833 1.5738 1.0930
H -4.0027 -0.8169 -0.9335
C 1.1776 -1.5417 -1.1677
H -0.1145 -2.4638 0.2232
H 2.5099 0.4091 0.6992
C -3.1246 -0.2938 -1.3049
H 0.2038 -0.7707 2.0475
N 1.5573 0.4056 1.0155
C 1.6959 2.8247 0.8914
O 2.3798 -1.4991 -1.0497
H -1.0469 0.2362 0.1498
H -3.2587 -0.1373 -2.3726